Calculated positions (Å), a relaxed molecule. Atoms in no particular order

28
C12H14O2
H -0.740 0.113 -4.934
C 1.799 -1.665 2.783
C -0.392 -0.176 0.053
C -0.311 -1.050 3.752
H 2.004 -1.308 0.678
H -0.199 2.836 -1.714
C -1.463 -0.133 -4.160
O -2.260 1.411 -2.493
H -0.342 1.950 0.597
H -1.238 -1.137 -3.803
C 1.352 -1.231 1.540
H 0.022 -0.790 -0.749
C 0.139 1.827 -1.530
H -0.967 -0.982 4.609
C -0.753 -0.616 2.507
C -1.349 0.829 -3.018
C 1.380 1.573 -0.746
H 1.312 -1.914 4.859
H -2.472 -0.104 -4.556
H 2.793 -2.078 2.882
C 0.968 -1.575 3.894
C 0.072 -0.698 1.387
O -0.059 0.961 -2.631
H 1.937 2.422 -0.379
H -1.752 -0.211 2.401
C 0.024 1.261 -0.153
H -1.479 -0.245 -0.012
H 1.974 0.729 -1.064

Bonds of each atom but hydrogen, with their lengths:
C2: C11 1.390, H20 1.081, C21 1.390
C3: H12 1.092, C22 1.506, C26 1.510, H27 1.091
C4: H14 1.081, C15 1.391, C21 1.390
C7: H1 1.087, H10 1.089, C16 1.498, H19 1.084
O8: C16 1.202
C11: C2 1.390, H5 1.084, C22 1.395
C13: H6 1.080, C17 1.490, O23 1.415, C26 1.493
C15: C4 1.391, C22 1.393, H25 1.083
C16: C7 1.498, O8 1.202, O23 1.353
C17: C13 1.490, H24 1.080, C26 1.513, H28 1.080
C21: C2 1.390, C4 1.390, H18 1.079
C22: C3 1.506, C11 1.395, C15 1.393
O23: C13 1.415, C16 1.353
C26: C3 1.510, H9 1.082, C13 1.493, C17 1.513

Double bond: O8=C16
Aromatic bonds: C2:C11, C2:C21, C4:C15, C4:C21, C11:C22, C15:C22

SMILES: CC(=O)O[C@@H]1C[C@@H]1Cc1ccccc1

Atoms in the order of the SMILES: C7, C16, O8, O23, C13, C17, C26, C3, C22, C11, C2, C21, C4, C15